Isomers, calculated (isolated molecules, 298.15 K)

**C6H13BN2O4 (±0.01 eV)**

isomer: ΔH relative to the lowest isomer listed (eV)
- CO/C(CB(O)O)=N\CNC(C)=O: 0.197
- CO/C(CB(O)O)=N/CNC(C)=O: 0.000

**C7H8F3NOS (±0.02 eV)**

- C[C@@H](COC(F)(F)F)c1cncs1: 0.165
- N[C@@](O)(Cc1cccs1)C(F)(F)F: 0.003
- N[C@@](O)(CC(F)(F)F)c1cccs1: 0.000

**C11H12O2S (±0.01 eV)**

- CC(=O)C[C@@H](C=O)/C=C\c1cccs1: 0.088
- CC(=O)C[C@@H](C=O)/C=C/c1cccs1: 0.000

**C12H12N2O (±0.011 eV)**

- N#CC/C=C/[C@@H](C=O)c1ccc(N)cc1: 0.013
- N#CC/C=C\[C@@H](C=O)c1ccc(N)cc1: 0.000